Relaxed molecules, calculated positions (bohr). Atoms in the order of the SMILES, hydrogens last

# C#C[C@@H](C)N=O

atom x y z
C1 -3.900 -1.326 1.997
C2 -1.877 -0.526 1.328
C3 0.550 0.476 0.498
C4 1.639 -0.970 -1.742
N5 0.119 3.153 -0.417
O6 1.556 4.637 0.530
H7 -5.678 -2.033 2.597
H8 1.887 0.568 2.065
H9 3.456 -0.170 -2.280
H10 0.352 -0.862 -3.340
H11 1.896 -2.943 -1.232

C3 [C@@H]: H8, C4, N5 clockwise seen from C2

# Cc1ccc([C@@H]2C(=O)OC[C@H]2N(C)C)cc1

atom x y z
C1 -7.184 5.219 -2.066
C2 -5.267 3.224 -1.426
C3 -4.133 3.154 0.951
C4 -2.401 1.282 1.571
C5 -1.739 -0.571 -0.181
C6 0.134 -2.603 0.477
C7 -0.861 -4.338 2.558
O8 -2.981 -5.029 2.890
O9 1.071 -5.051 4.082
C10 3.410 -4.048 3.167
C11 2.718 -1.796 1.492
N12 4.615 -1.366 -0.442
C13 3.930 0.740 -2.075
C14 7.058 -0.852 0.718
C15 -2.882 -0.516 -2.547
C16 -4.616 1.358 -3.164
H17 -6.770 6.985 -1.095
H18 -7.225 5.588 -4.090
H19 -9.074 4.622 -1.498
H20 -4.617 4.576 2.340
H21 -1.579 1.261 3.444
H22 0.459 -3.810 -1.171
H23 4.546 -3.559 4.805
H24 4.373 -5.488 2.048
H25 2.481 -0.103 2.689
H26 2.183 0.338 -3.077
H27 5.426 1.021 -3.459
H28 3.672 2.507 -1.010
H29 8.446 -0.519 -0.761
H30 7.687 -2.465 1.827
H31 7.002 0.820 1.955
H32 -2.408 -1.951 -3.928
H33 -5.474 1.369 -5.022